Reaction enthalpies from bond strengths, computed (gas phase, 298.15 K, bond dissociation enthalpies in kcal/mol, from a machine-learned potential, ±0.5 kcal/mol):

C=COC([SiH3])C=C + methane, C → C=CC([SiH3])OC + ethylene, C=C
Broken: O-C in C=COC([SiH3])C=C 90.7, C-H in methane, C 104.7
Formed: O-C in C=CC([SiH3])OC 74.0, C-H in ethylene, C=C 110.5
ΔH = 195.4 - 184.5 = 10.9 kcal/mol